# Vibrations (computed, gas phase, harmonic)

## CP(C)CC(=O)OC(=O)CBr, C6H10BrO3P

Harmonic vibrations (cm^-1): 17, 29, 50, 68, 76, 130, 179, 195, 213, 241, 249, 254, 312, 371, 420, 494, 557, 624, 677, 706, 729, 737, 772, 790, 815, 847, 904, 932, 941, 973, 982, 1112, 1135, 1208, 1228, 1260, 1278, 1327, 1342, 1453, 1456, 1462, 1468, 1476, 1480, 1801, 1838, 3034, 3036, 3084, 3123, 3124, 3130, 3131, 3132, 3150, 3209
Zero-point energy: 411.3 kJ/mol
Entropy at 298.15 K (vibrations below 60 cm^-1 counted as 60): 496.4 J/(mol K)
Rotational constants (GHz): 1.320, 0.342, 0.308

## CC(=O)N/C=C/C=C\CC(=O)O, C8H11NO3

Harmonic vibrations (cm^-1): 15, 28, 44, 48, 80, 90, 152, 177, 193, 288, 318, 372, 422, 480, 504, 529, 567, 593, 619, 628, 670, 727, 768, 864, 906, 947, 959, 964, 1004, 1008, 1012, 1058, 1135, 1172, 1212, 1241, 1255, 1265, 1310, 1314, 1325, 1386, 1406, 1427, 1479, 1490, 1496, 1535, 1666, 1709, 1767, 1809, 3058, 3081, 3138, 3138, 3157, 3158, 3165, 3197, 3216, 3642, 3772
Zero-point energy: 485.4 kJ/mol
Entropy at 298.15 K (vibrations below 60 cm^-1 counted as 60): 487.0 J/(mol K)
Rotational constants (GHz): 2.167, 0.321, 0.292

## CC(=O)N/C=C\C=C\CC(=O)O, C8H11NO3

Harmonic vibrations (cm^-1): 48, 51, 54, 64, 79, 112, 142, 188, 229, 257, 325, 379, 426, 480, 525, 536, 598, 628, 630, 663, 700, 733, 759, 842, 895, 927, 988, 998, 1005, 1008, 1044, 1061, 1106, 1138, 1171, 1208, 1261, 1285, 1299, 1332, 1342, 1405, 1414, 1420, 1460, 1482, 1497, 1533, 1695, 1711, 1764, 1794, 3054, 3056, 3100, 3128, 3134, 3160, 3162, 3193, 3229, 3565, 3768
Zero-point energy: 485.9 kJ/mol
Entropy at 298.15 K (vibrations below 60 cm^-1 counted as 60): 481.5 J/(mol K)
Rotational constants (GHz): 1.346, 0.538, 0.393

## CC(C)(C)CC(=S)OCCC(=O)O, C9H16O3S

Harmonic vibrations (cm^-1): 29, 39, 43, 58, 89, 112, 170, 209, 233, 263, 272, 294, 300, 341, 358, 375, 399, 420, 435, 511, 524, 576, 620, 640, 668, 762, 772, 825, 874, 926, 936, 955, 956, 966, 1008, 1035, 1054, 1075, 1103, 1138, 1180, 1231, 1237, 1250, 1274, 1282, 1312, 1330, 1347, 1353, 1403, 1407, 1423, 1432, 1437, 1462, 1477, 1485, 1486, 1491, 1491, 1511, 1513, 1522, 1822, 3024, 3028, 3032, 3049, 3060, 3090, 3101, 3102, 3104, 3107, 3112, 3117, 3121, 3126, 3160, 3769
Zero-point energy: 643.7 kJ/mol
Entropy at 298.15 K (vibrations below 60 cm^-1 counted as 60): 511.6 J/(mol K)
Rotational constants (GHz): 0.880, 0.486, 0.384

## COC[P@@](C)Cc1nc2c(s1)[C@@H](N(C)[C@@H]1CCCCNC1)S2, C15H26N3OPS2

Harmonic vibrations (cm^-1): 16, 22, 32, 43, 57, 62, 78, 88, 117, 129, 149, 156, 161, 179, 185, 197, 203, 216, 220, 235, 245, 269, 286, 311, 316, 316, 333, 343, 379, 385, 390, 448, 470, 487, 537, 550, 567, 589, 630, 646, 682, 692, 696, 732, 758, 795, 803, 819, 824, 844, 883, 890, 914, 918, 932, 935, 938, 972, 986, 1019, 1024, 1059, 1087, 1091, 1098, 1112, 1136, 1151, 1159, 1182, 1187, 1210, 1220, 1221, 1230, 1238, 1242, 1258, 1262, 1264, 1302, 1309, 1318, 1327, 1343, 1344, 1351, 1380, 1382, 1390, 1394, 1406, 1426, 1442, 1443, 1464, 1466, 1471, 1472, 1478, 1482, 1491, 1493, 1494, 1496, 1498, 1498, 1507, 1515, 1517, 1526, 1558, 2964, 2998, 3009, 3010, 3014, 3016, 3021, 3027, 3033, 3036, 3040, 3057, 3061, 3064, 3069, 3073, 3075, 3092, 3110, 3122, 3124, 3124, 3133, 3139, 3150, 3547
Zero-point energy: 1062.2 kJ/mol
Entropy at 298.15 K (vibrations below 60 cm^-1 counted as 60): 697.7 J/(mol K)
Rotational constants (GHz): 0.535, 0.091, 0.084

## COC[P@@](C)Cc1nc2c(s1)[C@@H](N(C)[C@H]1CCCCNC1)S2, C15H26N3OPS2

Harmonic vibrations (cm^-1): 12, 14, 26, 42, 46, 54, 68, 83, 94, 97, 146, 160, 173, 178, 183, 193, 200, 209, 216, 238, 246, 260, 264, 297, 311, 318, 337, 348, 373, 390, 395, 460, 468, 496, 532, 543, 561, 567, 624, 667, 677, 694, 700, 738, 759, 794, 817, 822, 828, 842, 886, 890, 914, 922, 925, 940, 943, 975, 987, 1000, 1025, 1061, 1088, 1094, 1104, 1113, 1136, 1148, 1162, 1177, 1183, 1198, 1210, 1220, 1234, 1238, 1239, 1249, 1256, 1264, 1304, 1319, 1325, 1339, 1340, 1350, 1353, 1378, 1383, 1388, 1392, 1406, 1424, 1450, 1452, 1470, 1470, 1473, 1475, 1479, 1485, 1486, 1493, 1495, 1498, 1498, 1499, 1509, 1517, 1517, 1524, 1556, 2952, 2996, 3003, 3004, 3006, 3013, 3022, 3028, 3028, 3029, 3045, 3055, 3060, 3062, 3069, 3074, 3084, 3089, 3100, 3114, 3116, 3122, 3135, 3139, 3145, 3540
Zero-point energy: 1061.2 kJ/mol
Entropy at 298.15 K (vibrations below 60 cm^-1 counted as 60): 704.6 J/(mol K)
Rotational constants (GHz): 0.338, 0.117, 0.103